Bond dissociation enthalpy by substituent, computed (isolated molecules, 298.15 K, ±0.5 kcal/mol)

| substituent | molecule | product | bond dissociation enthalpy (kcal/mol) |
| --- | --- | --- | --- |
| methylthio | CSc1ccc(N)cc1 | CSc1c[c]c(N)cc1 + [H] | 113.1 |
| H | aniline (Nc1ccccc1) | Nc1[c]cccc1 + [H] | 113.2 |
| 2-thienyl | 2-(4-aminophenyl)thiophene (Nc1ccc(-c2cccs2)cc1) | Nc1[c]cc(-c2cccs2)cc1 + [H] | 113.2 |
| chloromethyl | Nc1ccc(CCl)cc1 | Nc1[c]cc(CCl)cc1 + [H] | 113.4 |
| cyanomethyl | N#CCc1ccc(N)cc1 | N#CCc1c[c]c(N)cc1 + [H] | 113.5 |

| substituent | molecule | product | bond dissociation enthalpy (kcal/mol) |
| --- | --- | --- | --- |
| allyl | C=CCCC(=N)OCC(=O)O | C=CCC[C]=N + [O]CC(=O)O | 99.3 |
| H | CC(=N)OCC(=O)O | C[C]=N + [O]CC(=O)O | 99.5 |
| cyclobutyl | N=C(CC1CCC1)OCC(=O)O | N=[C]CC1CCC1 + [O]CC(=O)O | 99.5 |
| methoxymethyl | COCCC(=N)OCC(=O)O | COCC[C]=N + [O]CC(=O)O | 100.5 |
| chloro | N=C(CCl)OCC(=O)O | N=[C]CCl + [O]CC(=O)O | 101.8 |

| substituent | molecule | product | bond dissociation enthalpy (kcal/mol) |
| --- | --- | --- | --- |
| methylthio | CSCCOS(C)(=O)=O | CSCCO[S](=O)=O + [CH3] | 76.4 |
| cyclopropyl | CS(=O)(=O)OCCC1CC1 | [CH3] + O=[S](=O)OCCC1CC1 | 78.1 |
| propynyl | CC#CCCOS(C)(=O)=O | CC#CCCO[S](=O)=O + [CH3] | 78.1 |
| hydroxymethyl | CS(=O)(=O)OCCCO | [CH3] + O=[S](=O)OCCCO | 79.2 |
| methylsulfinyl | CS(=O)CCOS(C)(=O)=O | CS(=O)CCO[S](=O)=O + [CH3] | 80.5 |